Computed effects of one substituent (isolated molecules, 298.15 K, ±2 kJ/mol):

**Bond dissociation enthalpy**

substituent     molecule          product                    bond dissociation enthalpy (kJ/mol)
methylthio      CSCCCCCl          CSC[CH]CCCl + [H]          409
methylsulfonyl  CS(=O)(=O)CCCCCl  CS(=O)(=O)C[CH]CCCl + [H]  411
benzyl          ClCCCCCc1ccccc1   ClCC[CH]CCc1ccccc1 + [H]   414
acetyl          CC(=O)CCCCCl      CC(=O)C[CH]CCCl + [H]      414
amino           NCCCCCl           NC[CH]CCCl + [H]           415
carbamoyl       NC(=O)CCCCCl      NC(=O)C[CH]CCCl + [H]      415
hydroxy         OCCCCCl           OC[CH]CCCl + [H]           418
carboxy         O=C(O)CCCCCl      O=C(O)C[CH]CCCl + [H]      421

**Imine formation with methylamine with CN**

substituent    molecule              product                    reaction enthalpy (kJ/mol)
bromo          CC(=O)CCC(=O)Br       CN=C(C)CCC(=O)Br + O       -2
hydroxy        CC(=O)CCC(=O)O        CN=C(C)CCC(=O)O + O        -2
amino          CC(=O)CCC(N)=O        CN=C(C)CCC(N)=O + O        -2
acetoxy        CC(=O)CCC(=O)OC(C)=O  CN=C(C)CCC(=O)OC(C)=O + O  -1
methoxy        COC(=O)CCC(C)=O       CN=C(C)CCC(=O)OC + O       3
dimethylamino  CC(=O)CCC(=O)N(C)C    CN=C(C)CCC(=O)N(C)C + O    5